Computed reaction enthalpies from bond strengths (isolated molecules, 298.15 K, bond dissociation enthalpies in kJ/mol, from a machine-learned potential, ±3 kJ/mol):

COC(=O)CNc1cccc(N(C)C)c1 + N -> COC(=O)CNc1cccc(N)c1 + CNC: ΔH 15.2 kJ/mol
  broken: C-N in COC(=O)CNc1cccc(N(C)C)c1 394.2, N-H in N 448.6
  formed: C-N in COC(=O)CNc1cccc(N)c1 435.0, N-H in CNC 392.6

COC(=O)CNc1cccc(NC(C)=O)c1 + C -> CNC(C)=O + COC(=O)CNc1ccccc1: ΔH 35.6 kJ/mol
  broken: N-C in COC(=O)CNc1cccc(NC(C)=O)c1 462.0, C-H in C 438.0
  formed: N-C in CNC(C)=O 394.4, C-H in COC(=O)CNc1ccccc1 470.0

COC(=O)CNc1cccc(S(C)(=O)=O)c1 + S -> CS + CS(=O)(=O)c1cccc(NCC(=O)O)c1: ΔH -20.6 kJ/mol
  broken: C-O in COC(=O)CNc1cccc(S(C)(=O)=O)c1 376.0, S-H in S 380.5
  formed: C-S in CS 311.1, O-H in CS(=O)(=O)c1cccc(NCC(=O)O)c1 466.0